## Bond lengths and angles of CS[C@@H]1CC[C@@H](N(N)C(C)C)NC1, calculated (gas phase, atoms numbered as in the SMILES, hydrogens last)

| bond | length (Å) |
| --- | --- |
| C1-S2 | 1.801 |
| S2-C3 | 1.810 |
| C3-C4 | 1.523 |
| C4-C5 | 1.528 |
| C5-C6 | 1.528 |
| C6-N7 | 1.461 |
| N7-N8 | 1.426 |
| N7-C9 | 1.477 |
| C9-C10 | 1.525 |
| C9-C11 | 1.518 |
| C6-N12 | 1.455 |
| N12-C13 | 1.456 |
| C13-C3 | 1.528 |

| angle | value (degrees) |
| --- | --- |
| C1-S2-C3 | 100.0 |
| S2-C3-C4 | 113.4 |
| S2-C3-C13 | 108.0 |
| C4-C3-C13 | 109.4 |
| C3-C4-C5 | 111.1 |
| C4-C5-C6 | 110.4 |
| C5-C6-N7 | 111.0 |
| C5-C6-N12 | 111.8 |
| N7-C6-N12 | 108.2 |
| C6-N7-N8 | 112.0 |
| C6-N7-C9 | 114.2 |
| N8-N7-C9 | 108.9 |
| N7-C9-C10 | 113.7 |
| N7-C9-C11 | 109.2 |